Computed proton affinities of COC(=O)CC(N=O)NC(C)=O (gas phase, 298.15 K, ±2 kJ/mol)

{"ion_formed": "COC(=O)CC(N=O)NC(C)=[OH+]", "atom": "O", "proton_affinity_kj_per_mol": 899.5}